Bond dissociation enthalpies (calculated, gas phase, 298.15 K, ±0.02 eV):

COc1cccc(OC(C)=O)c1O

bond: radicals formed; bond dissociation enthalpy (eV)
C-O: [CH3] + CC(=O)Oc1cccc([O])c1O; 2.509
C-O: C[O] + CC(=O)Oc1ccc[c]c1O; 4.442
C-O: COc1ccc[c]c1O + CC([O])=O; 4.366
C-O: COc1cccc([O])c1O + C[C]=O; 3.049
C-C: COc1cccc(O[C]=O)c1O + [CH3]; 4.075
C-O: COc1[c]c(OC(C)=O)ccc1 + [OH]; 4.811
C-H: [CH2]Oc1cccc(OC(C)=O)c1O + [H]; 4.261
C-H: COc1[c]ccc(OC(C)=O)c1O + [H]; 4.913
C-H: COc1c[c]cc(OC(C)=O)c1O + [H]; 4.929
C-H: COc1cc[c]c(OC(C)=O)c1O + [H]; 5.003
C-H: [CH2]C(=O)Oc1cccc(OC)c1O + [H]; 4.281
O-H: COc1cccc(OC(C)=O)c1[O] + [H]; 3.707

COc1cccc(S(C)(=O)=O)c1F

C-O: [CH3] + CS(=O)(=O)c1cccc([O])c1F; 2.841
C-O: C[O] + CS(=O)(=O)c1ccc[c]c1F; 4.395
C-S: COc1ccc[c]c1F + C[S](=O)=O; 3.557
C-S: COc1cccc([S](=O)=O)c1F + [CH3]; 3.179
C-F: COc1[c]c(S(C)(=O)=O)ccc1 + [F]; 5.259
C-H: [CH2]Oc1cccc(S(C)(=O)=O)c1F + [H]; 4.270
C-H: COc1[c]ccc(S(C)(=O)=O)c1F + [H]; 4.903
C-H: COc1c[c]cc(S(C)(=O)=O)c1F + [H]; 4.926
C-H: COc1cc[c]c(S(C)(=O)=O)c1F + [H]; 5.044
C-H: [CH2]S(=O)(=O)c1cccc(OC)c1F + [H]; 4.531

COc1cccc([N+](=O)[O-])c1O

C-O: [CH3] + [O]c1cccc([N+](=O)[O-])c1O; 2.743
C-O: C[O] + O=[N+]([O-])c1ccc[c]c1O; 4.393
C-O: COc1[c]c([N+](=O)[O-])ccc1 + [OH]; 4.936
C-H: [CH2]Oc1cccc([N+](=O)[O-])c1O + [H]; 4.256
C-H: COc1[c]ccc([N+](=O)[O-])c1O + [H]; 4.898
C-H: COc1c[c]cc([N+](=O)[O-])c1O + [H]; 4.946
C-H: COc1cc[c]c([N+](=O)[O-])c1O + [H]; 5.021
O-H: COc1cccc([N+](=O)[O-])c1[O] + [H]; 4.057
C-N: COc1ccc[c]c1O + O=[N+][O-]; 3.242

CS(=O)(=O)c1c(Cl)cccc1CO

C-S: [CH3] + O=[S](=O)c1c(Cl)cccc1CO; 3.031
C-S: C[S](=O)=O + OCc1[c]c(Cl)ccc1; 3.410
C-Cl: CS(=O)(=O)c1[c]cccc1CO + [Cl]; 3.955
C-C: CS(=O)(=O)c1[c]cccc1Cl + [CH2]O; 4.301
C-O: [CH2]c1cccc(Cl)c1S(C)(=O)=O + [OH]; 3.674
C-H: [CH2]S(=O)(=O)c1c(Cl)cccc1CO + [H]; 4.514
C-H: CS(=O)(=O)c1c(Cl)[c]ccc1CO + [H]; 4.973
C-H: CS(=O)(=O)c1c(Cl)c[c]cc1CO + [H]; 4.909
C-H: CS(=O)(=O)c1c(CO)[c]ccc1Cl + [H]; 4.914
C-H: CS(=O)(=O)c1c(Cl)cccc1[CH]O + [H]; 3.596
O-H: CS(=O)(=O)c1c(Cl)cccc1C[O] + [H]; 4.617

CS(=O)(=O)c1c(F)cccc1-c1ccccc1

C-S: [CH3] + O=[S](=O)c1c(F)cccc1-c1ccccc1; 3.021
C-S: C[S](=O)=O + Fc1[c]c(-c2ccccc2)ccc1; 3.283
C-F: CS(=O)(=O)c1[c]cccc1-c1ccccc1 + [F]; 5.273
C-C: CS(=O)(=O)c1[c]cccc1F + [c]1ccccc1; 4.955
C-H: [CH2]S(=O)(=O)c1c(F)cccc1-c1ccccc1 + [H]; 4.511
C-H: CS(=O)(=O)c1c(F)[c]ccc1-c1ccccc1 + [H]; 5.015
C-H: CS(=O)(=O)c1c(F)c[c]cc1-c1ccccc1 + [H]; 4.910
C-H: CS(=O)(=O)c1c(-c2ccccc2)[c]ccc1F + [H]; 4.944
C-H: CS(=O)(=O)c1c(F)cccc1-c1[c]cccc1 + [H]; 4.898
C-H: CS(=O)(=O)c1c(F)cccc1-c1c[c]ccc1 + [H]; 4.890
C-H: CS(=O)(=O)c1c(F)cccc1-c1cc[c]cc1 + [H]; 4.897

CS(=O)(=O)c1c(F)cccc1CO

C-S: [CH3] + O=[S](=O)c1c(F)cccc1CO; 3.141
C-S: C[S](=O)=O + OCc1[c]c(F)ccc1; 3.527
C-F: CS(=O)(=O)c1[c]cccc1CO + [F]; 5.323
C-C: CS(=O)(=O)c1[c]cccc1F + [CH2]O; 4.377
C-O: [CH2]c1cccc(F)c1S(C)(=O)=O + [OH]; 3.658
C-H: [CH2]S(=O)(=O)c1c(F)cccc1CO + [H]; 4.538
C-H: CS(=O)(=O)c1c(F)[c]ccc1CO + [H]; 5.022
C-H: CS(=O)(=O)c1c(F)c[c]cc1CO + [H]; 4.912
C-H: CS(=O)(=O)c1c(CO)[c]ccc1F + [H]; 4.931
C-H: CS(=O)(=O)c1c(F)cccc1[CH]O + [H]; 3.553
O-H: CS(=O)(=O)c1c(F)cccc1C[O] + [H]; 4.619

CS(=O)(=O)c1cccc(C#N)c1C(F)(F)F

C-S: [CH3] + N#Cc1cccc([S](=O)=O)c1C(F)(F)F; 3.087
C-S: C[S](=O)=O + N#Cc1ccc[c]c1C(F)(F)F; 3.184
C-C: CS(=O)(=O)c1ccc[c]c1C(F)(F)F + [C]#N; 5.491
C-C: CS(=O)(=O)c1[c]c(C#N)ccc1 + F[C](F)F; 4.359
C-F: CS(=O)(=O)c1cccc(C#N)c1[C](F)F + [F]; 4.970
C-H: [CH2]S(=O)(=O)c1cccc(C#N)c1C(F)(F)F + [H]; 4.507
C-H: CS(=O)(=O)c1[c]ccc(C#N)c1C(F)(F)F + [H]; 4.977
C-H: CS(=O)(=O)c1c[c]cc(C#N)c1C(F)(F)F + [H]; 4.953
C-H: CS(=O)(=O)c1cc[c]c(C#N)c1C(F)(F)F + [H]; 4.997

CS(=O)(=O)c1cccc(C(=O)O)c1[N+](=O)[O-]

C-S: [CH3] + O=C(O)c1cccc([S](=O)=O)c1[N+](=O)[O-]; 3.199
C-S: C[S](=O)=O + O=C(O)c1ccc[c]c1[N+](=O)[O-]; 3.479
C-C: CS(=O)(=O)c1ccc[c]c1[N+](=O)[O-] + O=[C]O; 4.501
C-O: CS(=O)(=O)c1cccc([C]=O)c1[N+](=O)[O-] + [OH]; 4.719
C-H: [CH2]S(=O)(=O)c1cccc(C(=O)O)c1[N+](=O)[O-] + [H]; 4.525
C-H: CS(=O)(=O)c1[c]ccc(C(=O)O)c1[N+](=O)[O-] + [H]; 5.004
C-H: CS(=O)(=O)c1c[c]cc(C(=O)O)c1[N+](=O)[O-] + [H]; 4.954
C-H: CS(=O)(=O)c1cc[c]c(C(=O)O)c1[N+](=O)[O-] + [H]; 4.980
O-H: CS(=O)(=O)c1cccc(C([O])=O)c1[N+](=O)[O-] + [H]; 4.832
C-N: CS(=O)(=O)c1[c]c(C(=O)O)ccc1 + O=[N+][O-]; 2.755